Geometry (computed, isolated molecules, Å, at the energy minimum)

35
C10H21N2OP
N -1.4430 -1.6013 -0.9941
H 0.5804 -1.1403 -1.4205
H -1.7418 -0.6500 -0.8197
H -0.3588 0.5109 1.7591
O 1.9992 1.4225 0.9427
N -0.1665 0.2575 0.7987
H -0.3816 -1.7135 1.4042
H 2.4924 3.2809 3.2581
H -1.5829 -3.7879 -3.5622
C 0.0789 -3.7179 -2.1768
C 1.0162 2.4744 0.8237
H -2.0249 -4.0654 -1.8772
H 1.3159 3.2781 0.1513
H 0.9132 1.0315 -0.8216
C 0.7602 1.1571 0.2434
P 0.2507 2.9877 2.4073
C -1.7356 -2.0063 -2.3616
H 0.3146 -4.7814 -2.2268
H 0.7163 -3.2158 -2.9109
H -1.1635 -1.4152 -3.0957
H -1.6310 3.9201 1.1883
C -0.8012 4.3429 1.7531
H 1.2826 -1.2923 0.9654
H -2.7946 -1.8395 -2.5563
C 0.2295 -1.1505 0.6988
H -0.1605 -3.7315 -0.0333
H 2.0015 4.7121 2.3277
C -0.0253 -1.7072 -0.6893
C 1.6688 3.9604 3.0447
H 1.4570 -3.2634 -0.5675
C 0.3922 -3.1667 -0.7889
H -0.2403 5.0246 1.1118
H 1.3819 4.4544 3.9721
C -1.3840 -3.4757 -2.5359
H -1.2156 4.9067 2.5879
SMILES: CP(C)[C@H]1O[C@H]1NC[C@H]1CCCCN1

35
C10H21N2OP
H 3.1178 -1.0237 3.9193
H -0.6381 -0.9916 3.2857
H -0.4056 2.1499 -1.8152
N 0.9564 0.9855 2.1781
H -0.5325 -2.0853 1.9084
H 2.7533 1.3477 3.1664
H 0.7887 -0.4045 0.6593
H -2.2342 -0.3167 -1.4125
H -0.4979 -1.4198 -3.9611
C 0.2032 -0.0917 1.5291
H -2.1874 -1.9668 -3.8729
H -1.5715 -1.2743 -5.3720
H -0.6455 1.3360 -5.4857
C 2.1257 -0.6770 3.6241
H 0.4103 1.3219 2.9670
H -1.6951 0.8339 1.8840
H 1.9137 -2.2002 2.1254
C 1.3365 -1.8043 2.9659
C -1.5511 0.2986 -1.9925
C -0.7726 1.2930 -1.2631
H 1.1879 -2.6282 3.6647
H 1.6126 -0.3554 4.5357
H 2.8489 0.2333 1.8109
H 0.3014 1.0760 -4.0048
C -1.1137 0.4816 1.0263
O -0.1543 0.0484 -1.6796
H -0.7749 2.4899 -4.1647
P -2.0576 0.4584 -3.7460
C -1.5178 -1.2132 -4.2857
H -0.1647 2.1567 0.4286
H -1.6971 -0.3058 0.5527
C 2.2470 0.5146 2.6789
N -0.9390 1.5920 0.1017
C -0.6491 1.4344 -4.4006
C -0.0040 -1.2935 2.4443
SMILES: CP(C)[C@H]1O[C@@H]1NC[C@@H]1CCCCN1

39
C13H21O4P
C 3.1263 -1.5550 -1.5095
C -0.6581 -1.1151 -0.8884
H 1.6468 -0.0199 -1.8532
C 1.6974 -1.1084 -1.7956
H 2.7488 -1.2018 1.9014
H -1.8185 1.3508 1.2552
H -1.0517 -0.9190 1.2118
H 2.5205 -2.6720 0.9370
O -4.3107 -0.0213 1.9218
H 0.3051 4.3183 -0.0997
C 3.5398 -1.0925 -0.1170
H 3.5790 -0.0015 -0.0854
H 3.1877 -2.6464 -1.5600
H -4.2856 0.9011 -0.3093
H -1.1030 3.7334 -0.9986
P 0.1765 1.9070 -0.0477
C -1.4375 -0.5207 0.2736
C -0.5185 3.6046 -0.0911
O -2.3212 1.3784 -0.7532
O -1.1751 -1.3005 -1.9673
C -3.4036 0.4411 -0.7551
C -2.9484 -0.7626 0.0708
H -3.3304 -1.7692 1.9996
C -3.5919 -0.8567 1.4314
H -1.1539 3.8042 0.7734
H -3.1115 -1.7053 -0.4529
H 0.0862 2.2589 2.3854
H 0.7458 -2.6661 -0.6620
C 2.5270 -1.5747 0.9033
H 1.6862 2.6016 1.7067
H 1.1775 0.9248 1.9370
C 0.8354 1.9211 1.6671
H 3.8041 -1.1608 -2.2660
H 1.3248 -1.5156 -2.7341
O 1.2174 -1.1122 0.5979
H 4.5277 -1.4713 0.1495
H -3.5958 0.1659 -1.7884
C 0.7793 -1.5642 -0.6694
C -1.4241 1.0213 0.2808
SMILES: CP(C)[C@H]1OC[C@H](C=O)[C@H]1C(=O)[C@H]1CCCCO1

39
C13H21O4P
H 0.8044 -1.6296 -3.8484
C -0.0874 -2.2269 -3.6469
H -0.1760 0.1638 2.6758
H -1.5186 -2.3259 -0.7428
O -0.1040 -1.8059 1.4284
C 1.9380 1.6663 3.9874
O -0.5682 2.1076 2.1582
H 0.6939 0.6332 -0.1547
H 2.2306 2.5714 0.3341
H 1.6203 3.4484 1.7613
C -1.1728 -1.3157 -3.1054
H -0.4168 -2.6603 -4.5925
C -0.1314 0.4114 0.5308
O -2.8666 -0.4514 0.6947
C -1.0439 2.5600 0.9031
H 1.0743 -3.9228 -2.9643
C -1.3167 1.2912 0.1086
H -3.4931 1.4439 0.4803
H 1.2265 2.4846 4.0957
H 2.9278 2.0037 4.2930
H -2.1076 -1.8762 -2.9778
H 1.6453 0.8447 4.6398
P 2.0077 1.0719 2.2531
H 1.4658 -2.1024 -1.3307
C 0.2356 -3.3137 -2.6276
C -0.3031 -1.0996 0.4677
C 0.1853 0.8976 1.9541
C 0.5413 -2.6837 -1.2736
H -1.3629 -0.4770 -3.7722
H -1.9330 3.1659 1.0786
H -0.6254 -3.9804 -2.5255
H 3.3316 2.9940 1.6372
C -0.5947 -1.7492 -0.8740
C 2.3120 2.6802 1.4157
H -1.3290 1.4753 -0.9661
O -0.7993 -0.7471 -1.8571
C -2.6624 0.7142 0.4629
H 0.6669 -3.4350 -0.4958
H -0.2944 3.1740 0.3947
SMILES: CP(C)[C@H]1OC[C@H](C=O)[C@@H]1C(=O)[C@@H]1CCCCO1

42
C13H21FN3OPS2
H 0.0104 4.0105 0.3789
C -0.6952 4.1228 -0.4453
H -0.5768 1.7853 -2.9212
N 0.0176 1.6968 -2.1066
H 0.7039 1.8393 0.6334
H -0.8082 -3.9218 0.3404
H -2.0181 -3.8176 2.6346
H -0.9410 -2.7180 -0.9668
S 3.9593 -0.0952 -2.2298
F 1.6320 -1.3223 -2.6483
H -2.9205 -2.4259 3.2754
H -0.5332 -1.2723 3.0258
N 2.9957 0.6865 -0.0872
C -2.6774 -2.9889 2.3754
C 2.3753 -0.5707 -1.8571
C -1.5904 2.8991 -0.5884
S 0.2250 4.4524 -1.9684
C -0.0300 1.1064 0.2920
H 1.4391 -0.3234 2.0370
H -3.6052 -3.3829 1.9628
C -0.8276 1.6076 -0.9094
N 4.0810 0.7651 -0.7782
H 1.6635 2.6608 -1.2761
C 0.9053 -0.9738 1.3442
H -1.5687 0.8341 -1.1281
O 0.4984 -2.8950 2.1793
H 1.5278 2.7854 -3.0294
H 2.5186 -2.4886 1.7403
H -0.7405 0.9671 1.1099
C -0.2800 -1.6776 2.0424
H 1.4923 -2.8494 0.3232
H -2.1553 2.7506 0.3357
H 0.0559 -0.8339 -0.6234
C 1.5269 -2.3731 1.3076
H -1.2901 5.0131 -0.2498
C 0.6806 -0.2283 0.0372
C 1.9971 -0.0502 -0.6529
C 0.9620 2.7898 -2.0999
H -2.3111 3.0895 -1.3863
P -1.8905 -1.8804 1.1404
C -1.4427 -3.1561 -0.1055
H -2.3652 -3.6165 -0.4582
SMILES: CP(C)[C@H]1OC[C@H]1[C@@H](C[C@H]1CCSCN1)c1nnsc1F

42
C13H21FN3OPS2
C -0.2193 -4.2055 -2.0868
O -0.1594 0.5133 2.6175
C 0.0262 2.7716 -1.7167
N 1.6156 -2.2725 -0.6721
C -0.0017 1.5709 1.6344
P -1.1389 3.0092 1.7988
F -1.2539 2.4703 -1.8747
C 0.8117 0.5743 -0.6265
H -2.6087 1.3183 2.7927
C 0.4846 -0.4079 -1.7561
H -1.4633 4.1772 3.8975
H -0.4539 -0.1108 -2.2319
S 1.3041 -4.9147 -1.4175
H 0.7395 -1.0742 1.5660
C 0.3691 -1.8600 -1.3151
N 2.2049 2.5748 -1.1582
H -0.4902 -4.8196 -2.9435
C 0.9856 1.9601 -1.1755
H -0.9834 -2.3752 -2.9034
C -0.7462 3.4396 3.5396
C -2.7229 2.1200 2.0635
H 2.5227 -3.8635 0.3185
H -1.0469 -1.1422 1.6724
H 0.7831 -3.6876 0.5817
H -0.4117 -1.9412 -0.5491
H -1.0124 -4.3029 -1.3422
H -1.2388 0.6817 0.0473
C -0.0424 -2.7483 -2.4902
H 1.7705 0.2990 -0.1841
H -0.7832 2.5582 4.1792
C -0.2398 0.5837 0.4760
H 0.7156 -2.6769 -3.2747
S 0.6979 4.2585 -2.1700
N 2.2254 3.7693 -1.6411
H -3.0919 1.7124 1.1229
C 1.5782 -3.6207 -0.1628
H 2.3793 -2.1836 -1.3344
C -0.1802 -0.4871 1.5769
H 1.2616 -0.3352 -2.5237
H 0.2478 3.8819 3.5915
H -3.4615 2.8351 2.4246
H 1.0272 1.9504 1.6490
SMILES: CP(C)[C@H]1OC[C@@H]1[C@@H](C[C@H]1CCSCN1)c1nnsc1F